## Geometry and vibrations of C[S@](=O)/C(CC(F)F)=N\O, C4H7F2NO2S (computed, gas phase, Å, at the energy minimum)

17
C4H7F2NO2S
O -1.515 0.342 -1.643
S -0.774 1.271 -0.755
C 0.751 0.391 -0.311
F -0.024 -1.981 1.050
C 0.939 -0.989 -0.857
H -2.511 1.602 0.783
N 1.698 0.927 0.350
O 1.364 2.225 0.756
H -0.912 1.729 1.578
H 2.167 2.522 1.190
C -1.523 1.161 0.880
H 0.831 -0.977 -1.941
H -1.595 0.117 1.176
H 1.941 -1.326 -0.593
F 0.304 -3.228 -0.718
C -0.060 -1.986 -0.314
H -1.082 -1.800 -0.631

Vibrational wavenumbers, cm⁻¹: 55, 81, 88, 133, 187, 204, 220, 261, 293, 333, 359, 392, 414, 481, 545, 560, 572, 686, 718, 879, 960, 965, 987, 1062, 1107, 1116, 1147, 1175, 1255, 1324, 1333, 1394, 1424, 1435, 1456, 1464, 1470, 1681, 3055, 3074, 3133, 3149, 3163, 3172, 3838
Zero-point energy: 3.273 eV
Entropy at 298.15 K (vibrations below 60 cm^-1 counted as 60): 435.3 J/(mol K)
Rotational constants (GHz): 1.591, 0.823, 0.692